**Enthalpies of isomers (computed, isolated molecules, 298.15 K)**

C6H10ClF (±0.8 kJ/mol):

isomer                   relative enthalpy (kJ/mol)
F[C@@H]1CCC[C@@H](Cl)C1  0
F[C@@H]1CCC[C@H](Cl)C1   3

C8H14BrNO2 (±2 kJ/mol):

isomer                               relative enthalpy (kJ/mol)
CC[C@@]1(C(=O)O)CCC[C@H](Br)N1       0
NC(=O)[C@@H]1CCC[C@H]([C@H](O)Br)C1  2
C[C@@H]1C[C@H](C(=O)OCBr)CCN1        71
CO[C@@H]1C[C@@H](CN)[C@](Br)(C=O)C1  161
COC(=O)CCCN[C@@H]1C[C@H]1Br          186

C8H13NO2 (±2 kJ/mol):

isomer                      relative enthalpy (kJ/mol)
NC(=O)[C@@H]1CCCC[C@H]1C=O  0
CC(C)(C)[C@@H](CC#N)C(=O)O  11
CC(C)C[C@@H](CC#N)C(=O)O    13
NC[C@@H]1C[C@H](C=O)CCC1=O  83
CC(=O)NCC(=O)C1CCC1         96
O=C[C@@]12NCCC[C@@H]1CCO2   115
CC#CCC(=O)N(C)CCO           221
CC(C)(C)N(O)c1ccco1         279